# Reaction enthalpies from bond strengths (computed, gas phase, 298.15 K, bond dissociation enthalpies in kJ/mol, machine-learned potential, ±2 kJ/mol)

CC(=CN(C)C)CO + O → OO + CC(C)=CN(C)C: ΔH 273.2 kJ/mol
  broken: O-C in CC(=CN(C)C)CO 333.0, O-H in O 496.4
  formed: O-O in OO 209.5, C-H in CC(C)=CN(C)C 346.7

CC(C)(CN)[N+](=O)[O-] + BrBr → NBr + CC(C)(CBr)[N+](=O)[O-]: ΔH 47.6 kJ/mol
  broken: N-C in CC(C)(CN)[N+](=O)[O-] 367.5, Br-Br in BrBr 192.5
  formed: N-Br in NBr 217.8, C-Br in CC(C)(CBr)[N+](=O)[O-] 294.6